Computed electron affinities of radicals (isolated molecules, 298.15 K, ±0.5 kcal/mol)

radical	anion	electron affinity (kcal/mol)
[CH2]C(=O)Nc1cc(N)cc(CN)c1	[CH2-]C(=O)Nc1cc(N)cc(CN)c1	45.1
CC(=O)[N]c1cc(N)cc(CN)c1	CC(=O)[N-]c1cc(N)cc(CN)c1	61.6
CC(=O)Nc1cc([NH])cc(CN)c1	CC(=O)Nc1cc([NH-])cc(CN)c1	47.3
CC(=O)Nc1cc(N)cc(C[NH])c1	CC(=O)Nc1cc(N)cc(C[NH-])c1	26.3
CSC(OB([O])O)N(C)c1snc(C)c1F	CSC(OB([O-])O)N(C)c1snc(C)c1F	83.3
[CH2]S(=O)(=O)c1coc(O)n1	[CH2-]S(=O)(=O)c1coc(O)n1	58.0
CS(=O)(=O)c1coc([O])n1	CS(=O)(=O)c1coc([O-])n1	77.7
COC(=O)[CH]C=CCS(C)(=O)=O	COC(=O)[CH-]C=CCS(C)(=O)=O	52.8
COC(=O)CC=C[CH]S(C)(=O)=O	COC(=O)CC=C[CH-]S(C)(=O)=O	50.2
[CH2]S(=O)(=O)CC=CCC(=O)OC	[CH2-]S(=O)(=O)CC=CCC(=O)OC	53.2
[CH2]S(=O)(=O)C(Cc1ccc(C#N)cc1)=NO	[CH2-]S(=O)(=O)C(Cc1ccc(C#N)cc1)=NO	67.1
CS(=O)(=O)C(Cc1ccc(C#N)cc1)=N[O]	CS(=O)(=O)C(Cc1ccc(C#N)cc1)=N[O-]	71.1
[O]c1coc(Br)n1	[O-]c1coc(Br)n1	55.9
O=C[C]1CC(CO)OC1=O	O=C[C-]1CC(CO)OC1=O	71.0
[O]CC1CC(C=O)C(=O)O1	O=CC1CC(C[O-])OC1=O	65.3
C=CC1CCC(C[NH])CC1	C=CC1CCC(C[NH-])CC1	18.5